Computed vibrations of COC(=O)CC(=O)[C@@H](C)O, C6H10O4 (isolated molecules, harmonic):

Vibrational wavenumbers, cm⁻¹: 23, 48, 99, 149, 157, 194, 221, 232, 256, 322, 401, 413, 490, 545, 610, 632, 653, 758, 805, 916, 927, 959, 1026, 1050, 1091, 1155, 1174, 1186, 1217, 1240, 1287, 1306, 1352, 1362, 1402, 1441, 1454, 1482, 1496, 1498, 1507, 1507, 1755, 1782, 3029, 3050, 3072, 3074, 3131, 3152, 3158, 3163, 3190, 3722
Zero-point energy: 4.421 eV
Entropy at 298.15 K (vibrations below 60 cm^-1 counted as 60): 431.5 J/(mol K)
Rotational constants (GHz): 2.834, 0.755, 0.657